# Calculated tautomeric equilibria (isolated molecules, 298.15 K, ±1.2 to 3 kJ/mol)

tautomer A: tautomer B | ΔH (A to B) (kJ/mol) | ΔG (A to B) (kJ/mol)
C#CC1C=CCCC1C(=O)O: C#CC1C=CCCC1=C(O)O | 105 | 105
COP(C)(=O)OCC(N)=O: COP(C)(=O)OC=C(N)O | 107 | 107
COP(C)(=O)OCC(N)=O: COP(C)(=O)OCC(=N)O | 49 | 51
CC(Br)[N+](=O)[O-]: CC(Br)=[N+]([O-])O | 53 | 50
N#CCC(=O)CC(=O)C1CCC1: N#CCC(O)=CC(=O)C1CCC1 | -9 | -6
N#CCC(=O)CC(=O)C1CCC1: N#CCC(=O)C=C(O)C1CCC1 | -11 | -7
N#CCC(=O)CC(=O)C1CCC1: N#CC=C(O)CC(O)=C1CCC1 | 66 | 65
N#CCC(=O)CC(=O)C1CCC1: N#CC=C(O)CC(=O)C1CCC1 | 13 | 16
OCc1cc(C2CC2)n[nH]1: OCc1cc(C2CC2)[nH]n1 | 1 | 0
CCCOC(=O)C(O)CO: CCCOC(O)C(O)C=O | 74 | 73
CCCOC(=O)C(O)CO: CCCOC(O)=C(O)CO | 115 | 111
CCCOC(=O)C(O)CO: CCCOC(O)C(O)=CO | 100 | 98
CCCOC(=O)C(O)CO: CCCOC(O)C(=O)CO | 68 | 63
CSCNC(=O)C(S)CBr: CSCNC(O)=C(S)CBr | 81 | 82
CSCNC(=O)C(S)CBr: CSCNC(O)C(=S)CBr | 125 | 125
CSCNC(=O)C(S)CBr: CSCNC(O)C(S)=CBr | 131 | 130
CSCNC(=O)C(S)CBr: CSCN=C(O)C(S)CBr | 54 | 55
O=C(O)CC1=CCCC1c1ccco1: OC(O)=CC1=CCCC1c1ccco1 | 89 | 93